**Tautomeric equilibria (computed, gas phase, 298.15 K, ±0.5 kcal/mol)**

tautomer A: tautomer B | ΔH (A to B) (kcal/mol) | ΔG (A to B) (kcal/mol) | B at equilibrium (%)
CC(C)(C)C(=N)C(O)O: CC(C)(C)C(N)C(=O)O | -19.9 | -19.7 | >99
CC(C)(C)C(N)=C(O)O: CC(C)(C)C(N)C(=O)O | -23.2 | -23.3 | >99
CC(C)=C(N)C(O)O: CC(C)C(N)C(=O)O | -22.3 | -21.2 | >99
CC(C)C(=N)C(O)O: CC(C)C(N)C(=O)O | -18.8 | -18.5 | >99
CC(C)C(N)=C(O)O: CC(C)C(N)C(=O)O | -21.2 | -20.8 | >99
CC(C)NC(=C(O)O)C(F)F: CC(C)NC(C(=O)O)C(F)F | -18.2 | -17.9 | >99
CC(C)NC(CN)=C(O)O: CC(C)NC(CN)C(=O)O | -21.6 | -20.9 | >99
CCC(NC1CC1)=C(O)O: CCC(NC1CC1)C(=O)O | -21.9 | -21.6 | >99
CCC(N[N+](=O)[O-])=C(O)O: CCC(N[N+](=O)[O-])C(=O)O | -22.0 | -22.0 | >99
CCNC(B(O)O)=C(O)O: CCNC(B(O)O)C(=O)O | -17.6 | -17.2 | >99
C=C(O)C(NCC)=C(O)O: CCNC(C(C)=O)C(=O)O | -28.0 | -29.0 | >99
C=C(O)C(NCC)C(=O)O: CCNC(C(C)=O)C(=O)O | -13.1 | -14.2 | >99
CCNC(C(C)=O)=C(O)O: CCNC(C(C)=O)C(=O)O | -8.9 | -9.2 | >99
CCNC(C(=O)O)=C(C)O: CCNC(C(C)=O)C(=O)O | -1.4 | -2.7 | 99